**Calculated electron affinities of radicals (gas phase, 298.15 K, from a machine-learned potential, ±1.9 kJ/mol)**

radical	anion	electron affinity (kJ/mol)
CC#CCNC(=O)[CH][Si](C)(C)C	CC#CCNC(=O)[CH-][Si](C)(C)C	197
CC(C)[C](C=O)CS	CC(C)[C-](C=O)CS	198
CC(C)C(C=O)C[S]	CC(C)C(C=O)C[S-]	234
BrC1=CC=C(Br)[N]1	Brc1ccc(Br)[n-]1	271
O=[N+]([O-])OC[S]	O=[N+]([O-])OC[S-]	274
CC#CC[N]C(=O)C[Si](C)(C)C	CC#CC[N-]C(=O)C[Si](C)(C)C	275
CC(C)c1cc(C([NH])=O)c(Br)o1	CC(C)c1cc(C([NH-])=O)c(Br)o1	299